**Conformers of CO[C@H]1[C@@H](C)Oc2c(NN)cc(C(=O)CC=O)cc2[C@H]1NN (calculated, isolated molecules, atoms numbered as in the SMILES, hydrogens last, machine-learned potential, ±0.1 kcal/mol)**

conformer: shape, ΔE (kcal/mol)
1: C1-O2-C3-C4 102°; C7-C8-N9-N10 158°; C8-N9-N10-H32 82°; C11-C12-C13-O14 0°; C12-C13-C15-C16 -76°, 0.00
2: C1-O2-C3-C4 124°; C7-C8-N9-N10 -159°; C8-N9-N10-H32 -83°; C11-C12-C13-O14 -3°; C12-C13-C15-C16 -76°, 1.38
3: C1-O2-C3-C4 104°; C7-C8-N9-N10 158°; C8-N9-N10-H32 148°; C11-C12-C13-O14 179°; C12-C13-C15-C16 -76°, 2.47
4: C1-O2-C3-C4 155°; C7-C8-N9-N10 160°; C8-N9-N10-H32 -36°; C11-C12-C13-O14 -5°; C12-C13-C15-C16 80°, 2.48
5: C1-O2-C3-C4 151°; C7-C8-N9-N10 160°; C8-N9-N10-H32 -93°; C11-C12-C13-O14 0°; C12-C13-C15-C16 -175°, 2.75